Computed enthalpies of isomers (isolated molecules, 298.15 K, machine-learned potential, ±1 kJ/mol)

C9H9NOS

isomer,enthalpy above the lowest of these (kJ/mol)
N#CC[C@H](O)/C=C/c1cccs1,0
N#CC[C@H](O)/C=C\c1cccs1,8

C10H20ClF2NOSi

isomer,enthalpy above the lowest of these (kJ/mol)
CO[C@]1([Si](C)(C)C)C[C@@H](Cl)CCN1C(F)F,0
CO[C@]1([Si](C)(C)C)C[C@H](Cl)CCN1C(F)F,14

C19H26N4O

isomer,enthalpy above the lowest of these (kJ/mol)
CC(=O)N[C@H]1CCCC[C@@H](/C(C)=N/c2ccc3c[nH]nc3c2)CC1,0
CC(=O)N[C@H]1CCCC[C@H](/C(C)=N/c2ccc3c[nH]nc3c2)CC1,2
CC(=O)N[C@H]1CCCC[C@@H](/C(C)=N\c2ccc3c[nH]nc3c2)CC1,6

C6H10O3

isomer,enthalpy above the lowest of these (kJ/mol)
O=CCO/C=C/CCO,0
O=CCO/C=C\CCO,0